**Tautomeric equilibria (calculated, isolated molecules, 298.15 K, ±0.5 kcal/mol)**

tautomer A	tautomer B	ΔH (A to B) (kcal/mol)	ΔG (A to B) (kcal/mol)
CC(=O)OCCCCC(F)(F)F	C=C(O)OCCCCC(F)(F)F	26.1	27.1
CC(=O)OCCCCC=[N+]=[N-]	C=C(O)OCCCCC=[N+]=[N-]	26.0	26.0
CC(=O)OCCCCCN	C=C(O)OCCCCCN	25.8	24.8
CC(=O)OCCCCCc1ccccc1	C=C(O)OCCCCCc1ccccc1	27.8	26.9
CC(=O)OCCCCN[N+](=O)[O-]	C=C(O)OCCCCN[N+](=O)[O-]	25.4	27.4
CC(=O)OCCCCOC(C)=O	C=C(O)OCCCCOC(C)=O	25.5	25.5
CC(=O)OCCCCOC(C)=O	C=C(O)OCCCCOC(=C)O	52.0	52.3
CC(=O)OCCCC[N+](=O)[O-]	CC(=O)OCCCC=[N+]([O-])O	11.8	12.1
CC(=O)OCCCC[N+](=O)[O-]	C=C(O)OCCCC=[N+]([O-])O	38.4	38.3
CC(=O)OCCCC[N+](=O)[O-]	C=C(O)OCCCC[N+](=O)[O-]	25.2	26.7
CC(C)(C)CCCCC(N)=O	CC(C)(C)CCCCC(=N)O	12.4	12.9
CC(C)(C)CCCCC(N)=O	CC(C)(C)CCCC=C(N)O	23.7	24.1